Calculated bond strengths (gas phase, 298.15 K, from a machine-learned potential, ±1.8 kJ/mol)

CS(=O)CP

| bond | radicals formed | bond dissociation enthalpy (kJ/mol) |
| --- | --- | --- |
| C-S | [CH3] + O=[S]CP | 225.9 |
| C-S | C[S]=O + [CH2]P | 211.2 |
| C-P | [CH2]S(C)=O + [PH2] | 298.5 |
| C-H | [CH2]S(=O)CP + [H] | 422.5 |
| C-H | CS(=O)[CH]P + [H] | 398.0 |
| P-H | CS(=O)C[PH] + [H] | 341.6 |

O=CCC1CCC1

| bond | radicals formed | bond dissociation enthalpy (kJ/mol) |
| --- | --- | --- |
| C-C | [CH]=O + [CH2]C1CCC1 | 346.6 |
| C-C | [CH2]C=O + [CH]1CCC1 | 350.4 |
| C-H | O=[C]CC1CCC1 + [H] | 372.6 |
| C-H | O=C[CH]C1CCC1 + [H] | 376.2 |
| C-H | O=CC[C]1CCC1 + [H] | 412.0 |
| C-H | O=CCC1[CH]CC1 + [H] | 419.8 |
| C-H | O=CCC1C[CH]C1 + [H] | 418.6 |

Nc1nc(O)ns1

| bond | radicals formed | bond dissociation enthalpy (kJ/mol) |
| --- | --- | --- |
| C-N | [NH2] + Oc1n[c]sn1 | 460.1 |
| C-O | Nc1n[c]ns1 + [OH] | 490.3 |
| N-H | [NH]c1nc(O)ns1 + [H] | 386.8 |
| O-H | Nc1nc([O])ns1 + [H] | 372.3 |